Heats of reaction, calculated (gas phase, 298.15 K, machine-learned potential, ±0.6 kcal/mol):

| reaction | ΔH (kcal/mol) | Gibbs energy of reaction (kcal/mol) |
| --- | --- | --- |
| CSC=CC1CC1 + water (O) ⇌ CSC(O)CC1CC1 | -11.2 | 0.6 |
| CSC=CC1CC1 + hydrogen ([H][H]) ⇌ CSC=CC(C)C | -38.0 | -30.0 |
| CSC=CC1CC1 + hydrogen peroxide (OO) ⇌ CS(=O)C=CC1CC1 + water (O) | -53.1 | -51.3 |
| CSC=CC1CC1 + hydrogen bromide (Br) ⇌ CSCC(Br)C1CC1 | -17.4 | -5.9 |
| FC(F)(F)C=CC1CC1 + hydrogen ([H][H]) ⇌ FC(F)(F)CCC1CC1 | -31.6 | -22.9 |
| FC(F)(F)C=CC1CC1 + water (O) ⇌ OC(CC1CC1)C(F)(F)F | -10.1 | 1.4 |
| FC(F)(F)C=CC1CC1 + hydrogen chloride (Cl) ⇌ FC(F)(F)C(Cl)CC1CC1 | -13.1 | -2.1 |
| FC(F)(F)C=CC1CC1 + water (O) ⇌ OC(CC(F)(F)F)C1CC1 | -12.4 | -0.7 |